# Conformers, calculated (isolated molecules, atoms numbered as in the SMILES, hydrogens last, ±0.004 eV)

## C=C(C)CC(=O)CC(C)C

conformer: shape | ΔE (eV)
- 1: C1-C2-C4-C5 110°; C2-C4-C5-O6 95°; C4-C5-C7-C8 160°; C5-C7-C8-C9 169° | 0.000
- 2: C1-C2-C4-C5 114°; C2-C4-C5-O6 108°; C4-C5-C7-C8 -171°; C5-C7-C8-C9 -168° | 0.024
- 3: C1-C2-C4-C5 111°; C2-C4-C5-O6 -2°; C4-C5-C7-C8 -169°; C5-C7-C8-C9 68° | 0.040
- 4: C1-C2-C4-C5 -114°; C2-C4-C5-O6 -113°; C4-C5-C7-C8 120°; C5-C7-C8-C9 174° | 0.047
- 5: C1-C2-C4-C5 -17°; C2-C4-C5-O6 98°; C4-C5-C7-C8 167°; C5-C7-C8-C9 169° | 0.049

## C=C(C)CC(=O)CC(F)(F)F

- 1: C1-C2-C4-C5 112°; C2-C4-C5-O6 109°; C4-C5-C7-C8 -67°; C5-C7-C8-F9 -48° | 0.000
- 2: C1-C2-C4-C5 109°; C2-C4-C5-O6 98°; C4-C5-C7-C8 -86°; C5-C7-C8-F9 64° | 0.002
- 3: C1-C2-C4-C5 115°; C2-C4-C5-O6 102°; C4-C5-C7-C8 166°; C5-C7-C8-F9 -57° | 0.016
- 4: C1-C2-C4-C5 -110°; C2-C4-C5-O6 1°; C4-C5-C7-C8 67°; C5-C7-C8-F9 169° | 0.036